Calculated positions (pm) and forces (nN, ±0.014), distorted molecules. Atoms in the order of the SMILES, hydrogens last

CC(=O)O[C@H](C)P(C)C

Energy above the relaxed shape: 203 zJ

atom x y z Fx Fy Fz
C1 280.5 71.8 58.4 6.611 2.553 0.553
C2 157.7 35.8 118.5 -5.979 -2.608 4.255
O3 132.4 31.1 240.6 0.829 0.385 -4.841
O4 66.8 0.5 19.8 -0.544 0.740 2.860
C5 -68.2 -39.4 72.5 2.990 -1.986 -0.917
C6 -59.1 -191.0 101.0 0.778 0.959 4.180
P7 -195.3 -4.5 -53.3 0.180 2.132 -0.421
C8 -116.4 -71.6 -204.9 4.974 3.481 1.500
C9 -155.2 180.5 -79.3 2.019 -2.577 9.571
H10 326.5 -11.0 1.1 -0.678 0.740 0.390
H11 265.3 158.5 -8.4 0.287 -0.786 0.318
H12 354.5 102.8 143.1 -2.040 -0.854 -2.638
H13 -88.1 18.6 163.0 0.121 -0.318 -0.134
H14 -33.2 -254.7 20.4 0.451 -0.204 -1.871
H15 -155.5 -222.5 136.9 -0.808 -0.365 0.223
H16 13.4 -216.9 186.1 -1.388 1.165 -1.913
H17 -169.1 -34.4 -288.2 -1.239 0.121 -1.707
H18 -110.5 -175.6 -200.1 -0.354 -2.703 -0.335
H19 -5.2 -33.1 -216.2 -3.423 -1.033 0.513
H20 -183.9 233.7 27.6 1.053 -1.809 -4.555
H21 -48.8 192.9 -97.8 -0.193 0.233 -0.308
H22 -217.3 207.5 -152.1 -3.644 2.735 -4.723

O=C(O)c1ccc([SiH3])[nH]1

Energy above the relaxed shape: 219 zJ

atom x y z Fx Fy Fz
O1 -19.9 266.9 189.5 7.070 -11.776 0.639
C2 54.3 142.2 195.4 -5.174 8.930 -0.202
O3 139.7 112.2 294.8 -1.405 1.102 -1.136
C4 44.5 37.2 95.5 -0.631 1.710 0.485
C5 104.9 -86.5 82.4 0.154 -0.341 -0.042
C6 55.2 -143.4 -36.4 0.197 -0.013 0.278
C7 -34.5 -53.9 -93.8 -0.040 0.328 0.190
Si8 -134.4 -65.3 -249.6 -0.100 0.032 -0.126
N9 -38.7 54.9 -11.1 -0.094 -0.254 -0.351
H10 138.3 187.8 354.7 -0.025 0.172 0.102
H11 175.8 -128.8 151.4 0.006 -0.010 -0.015
H12 81.5 -239.7 -77.0 0.012 -0.007 0.017
H13 -213.2 59.1 -260.4 0.013 -0.001 0.018
H14 -46.7 -78.6 -367.3 0.020 -0.003 0.026
H15 -225.4 -181.1 -245.0 0.013 -0.011 0.025
H16 -94.0 138.0 -23.7 -0.015 0.141 0.092

COC(=O)C[C@H](F)C=O

Energy above the relaxed shape: 53 zJ

atom x y z Fx Fy Fz
C1 280.3 53.2 50.0 -3.332 3.384 2.458
O2 162.9 -25.1 85.8 0.495 0.372 -1.807
C3 55.8 2.9 8.8 -0.405 0.371 2.506
O4 50.1 91.2 -72.7 0.277 -0.603 -0.349
C5 -61.7 -78.8 57.8 -3.004 2.485 -1.709
C6 -174.9 -75.4 -50.2 2.096 -1.792 1.711
F7 -125.8 -142.1 -162.3 -0.572 0.767 0.107
C8 -221.9 63.1 -80.5 1.827 -1.613 -2.415
O9 -266.5 133.1 3.2 -1.576 2.094 2.670
H10 353.7 19.2 118.2 1.361 -0.293 0.523
H11 253.5 163.6 69.0 1.012 -2.625 -0.428
H12 304.0 43.0 -51.9 0.590 -0.579 -1.829
H13 -35.6 -177.8 78.8 0.843 -2.402 0.210
H14 -105.3 -38.5 151.0 0.763 0.311 -0.660
H15 -260.3 -131.3 -13.4 -0.264 -0.336 0.077
H16 -210.0 92.3 -184.0 -0.109 0.455 -1.063